Calculated loss of water by substituent (gas phase, 298.15 K, machine-learned potential, ±0.4 kcal/mol)

| substituent | molecule | product | reaction enthalpy (kcal/mol) |
| --- | --- | --- | --- |
| aminomethyl | NCC(O)CN | NC=CCN + O | 7.6 |
| 4-pyridyl | NCC(O)c1ccncc1 | NC=Cc1ccncc1 + O | 4.3 |
| mercapto | NCC(O)S | NC=CS + O | 5.8 |
| H | NCCO (ethanolamine) | C=CN + O | 5.3 |
| chloro | NCC(O)Cl | NC=CCl + O | 10.6 |
| methoxycarbonyl | COC(=O)C(O)CN | COC(=O)C=CN + O | -2.0 |